## Calculated geometry (isolated molecules, Å, at the energy minimum)

23
C11H10N2
C -0.983 1.814 -2.069
C -1.337 0.486 -2.195
C -1.012 -1.837 -1.053
H -1.582 -2.526 -1.650
C 0.375 1.372 -0.087
C -0.851 -0.431 -1.250
H 0.121 3.297 -0.963
H 0.140 1.483 2.595
H -1.981 0.160 -3.001
C -0.288 -2.169 0.068
H 1.724 1.465 2.955
H 1.346 2.906 1.016
N 0.335 -1.041 0.562
C 1.344 1.812 0.973
C -0.141 2.249 -1.026
H -1.354 2.539 -2.780
H 0.789 -0.940 1.455
C -0.009 0.031 -0.216
N 1.046 1.175 2.263
H 2.351 1.499 0.689
H 0.108 -5.428 1.744
C -0.136 -3.426 0.706
C -0.004 -4.489 1.263
SMILES: C#Cc1cc2cccc(CN)c2[nH]1